A distorted molecule: calculated forces (eV/Å, ±0.009) and positions (Å); atoms in the order of the SMILES, hydrogens last

CC(C)(C)COC(=O)CN:

Energy above the relaxed shape: 3.830 eV

atom,Fx (eV/Å),Fy (eV/Å),Fz (eV/Å),x (Å),y (Å),z (Å)
C1,-3.574,-3.649,2.056,-0.488,-0.780,-2.058
C2,-3.238,3.212,-4.684,0.232,0.346,-1.429
C3,5.949,0.762,2.879,1.598,0.035,-1.519
C4,3.066,-1.598,2.308,-0.064,1.603,-2.552
C5,-0.554,0.273,-0.737,-0.269,0.881,-0.134
O6,2.965,-4.706,-1.570,-0.086,-0.128,0.764
C7,-2.796,2.131,2.807,-0.399,-0.028,1.973
O8,-0.387,1.342,1.306,-0.955,0.987,2.320
C9,6.441,-4.307,-3.196,-0.307,-1.146,2.944
N10,-1.459,-5.299,-2.411,-0.552,-0.936,4.269
H11,-0.207,1.031,0.937,-0.153,-1.226,-3.034
H12,1.379,0.434,-0.900,-1.630,-0.664,-2.003
H13,0.732,0.852,-1.089,-0.509,-1.663,-1.308
H14,-0.245,0.482,-1.109,1.878,-0.743,-0.740
H15,-1.225,-1.538,-0.812,2.280,0.946,-1.172
H16,-0.176,-0.107,-0.019,1.959,-0.259,-2.499
H17,0.249,0.875,0.985,0.205,1.195,-3.561
H18,-0.798,-0.888,-1.545,0.527,2.465,-2.080
H19,-2.020,0.676,0.026,-1.086,1.753,-2.522
H20,-0.425,0.593,0.147,0.372,1.710,0.141
H21,0.261,0.882,-0.504,-1.349,1.051,-0.101
H22,-3.266,0.955,-0.706,0.983,-1.476,2.982
H23,0.070,2.005,1.430,-0.652,-2.151,2.420
H24,3.981,4.576,3.072,-0.030,-0.352,4.709
H25,-4.722,1.011,1.328,-1.459,-0.805,4.388